# Computed isomers (gas phase, 298.15 K, machine-learned potential, ±0.2 kcal/mol)

## C5H7F2NO

isomer: enthalpy above the lowest of these (kcal/mol)
- NCC(=O)/C=C\C(F)F: 1.5
- NCC(=O)/C=C/C(F)F: 0.0

## C9H13NO

- C#C[C@H]1CCC(=O)[C@@H](CN)C1: 0.5
- C#C[C@H]1CCC(=O)[C@H](CN)C1: 0.0